**Computed effects of one substituent (isolated molecules, 298.15 K, ±2 kJ/mol)**

Bond dissociation enthalpy:

substituent: molecule | product | bond dissociation enthalpy (kJ/mol)
4-(trifluoromethyl)phenyl: OCCc1ccc(-c2ccc(C(F)(F)F)cc2)o1 | OCCc1[c]cc(-c2ccc(C(F)(F)F)cc2)o1 + [H] | 503.2
methylsulfonyl: CS(=O)(=O)c1ccc(CCO)o1 | CS(=O)(=O)c1c[c]c(CCO)o1 + [H] | 503.6
2-thienyl: OCCc1ccc(-c2cccs2)o1 | OCCc1[c]cc(-c2cccs2)o1 + [H] | 502.8
isopropyl: CC(C)c1ccc(CCO)o1 | CC(C)c1c[c]c(CCO)o1 + [H] | 501.1
methyl: Cc1ccc(CCO)o1 | Cc1c[c]c(CCO)o1 + [H] | 501.4
4-chlorophenyl: OCCc1ccc(-c2ccc(Cl)cc2)o1 | OCCc1[c]cc(-c2ccc(Cl)cc2)o1 + [H] | 502.7
bromo: OCCc1ccc(Br)o1 | OCCc1[c]cc(Br)o1 + [H] | 502.1
H: 2-(2-hydroxyethyl)furan (OCCc1ccco1) | OCCc1[c]cco1 + [H] | 502.4
acetoxy: CC(=O)Oc1ccc(CCO)o1 | CC(=O)Oc1c[c]c(CCO)o1 + [H] | 501.6
chloro: OCCc1ccc(Cl)o1 | OCCc1[c]cc(Cl)o1 + [H] | 502.4
cyclobutyl: OCCc1ccc(C2CCC2)o1 | OCCc1[c]cc(C2CCC2)o1 + [H] | 501.0

methyl: CCNc1cccc(Br)c1 | CCNc1[c]c(Br)ccc1 + [H] | 476.6
isopropyl: CC(C)CNc1cccc(Br)c1 | CC(C)CNc1[c]c(Br)ccc1 + [H] | 475.1
methylsulfonyl: CS(=O)(=O)CNc1cccc(Br)c1 | CS(=O)(=O)CNc1[c]c(Br)ccc1 + [H] | 473.5
acetyl: CC(=O)CNc1cccc(Br)c1 | CC(=O)CNc1[c]c(Br)ccc1 + [H] | 476.6
carboxy: O=C(O)CNc1cccc(Br)c1 | O=C(O)CNc1[c]c(Br)ccc1 + [H] | 477.2
hydroxymethyl: OCCNc1cccc(Br)c1 | OCCNc1[c]c(Br)ccc1 + [H] | 475.5
methoxy: COCNc1cccc(Br)c1 | COCNc1[c]c(Br)ccc1 + [H] | 478.3
benzyl: Brc1cccc(NCCc2ccccc2)c1 | Brc1[c]c(NCCc2ccccc2)ccc1 + [H] | 474.3
trifluoromethyl: FC(F)(F)CNc1cccc(Br)c1 | FC(F)(F)CNc1[c]c(Br)ccc1 + [H] | 474.2
acetamido: CC(=O)NCNc1cccc(Br)c1 | CC(=O)NCNc1[c]c(Br)ccc1 + [H] | 471.7
dimethylamino: CN(C)CNc1cccc(Br)c1 | CN(C)CNc1[c]c(Br)ccc1 + [H] | 476.3
mercapto: SCNc1cccc(Br)c1 | SCNc1[c]c(Br)ccc1 + [H] | 474.1
hydroxy: OCNc1cccc(Br)c1 | OCNc1[c]c(Br)ccc1 + [H] | 472.6
H: CNc1cccc(Br)c1 | CNc1[c]c(Br)ccc1 + [H] | 477.0
vinyl: C=CCNc1cccc(Br)c1 | C=CCNc1[c]c(Br)ccc1 + [H] | 476.3
tert-butyl: CC(C)(C)CNc1cccc(Br)c1 | CC(C)(C)CNc1[c]c(Br)ccc1 + [H] | 473.8
ethyl: CCCNc1cccc(Br)c1 | CCCNc1[c]c(Br)ccc1 + [H] | 476.0
ethynyl: C#CCNc1cccc(Br)c1 | C#CCNc1[c]c(Br)ccc1 + [H] | 476.1
cyclopropyl: Brc1cccc(NCC2CC2)c1 | Brc1[c]c(NCC2CC2)ccc1 + [H] | 476.3
chloro: ClCNc1cccc(Br)c1 | ClCNc1[c]c(Br)ccc1 + [H] | 477.2
methoxycarbonyl: COC(=O)CNc1cccc(Br)c1 | COC(=O)CNc1[c]c(Br)ccc1 + [H] | 477.2
acetoxy: CC(=O)OCNc1cccc(Br)c1 | CC(=O)OCNc1[c]c(Br)ccc1 + [H] | 475.6
cyano: N#CCNc1cccc(Br)c1 | N#CCNc1[c]c(Br)ccc1 + [H] | 475.8
nitro: O=[N+]([O-])CNc1cccc(Br)c1 | O=[N+]([O-])CNc1[c]c(Br)ccc1 + [H] | 476.2
formyl: O=CCNc1cccc(Br)c1 | O=CCNc1[c]c(Br)ccc1 + [H] | 476.8
methylthio: CSCNc1cccc(Br)c1 | CSCNc1[c]c(Br)ccc1 + [H] | 476.1
carbamoyl: NC(=O)CNc1cccc(Br)c1 | NC(=O)CNc1[c]c(Br)ccc1 + [H] | 478.8
fluoro: FCNc1cccc(Br)c1 | FCNc1[c]c(Br)ccc1 + [H] | 477.6
phenyl: Brc1cccc(NCc2ccccc2)c1 | Brc1[c]c(NCc2ccccc2)ccc1 + [H] | 477.5
bromo: BrCNc1cccc(Br)c1 | BrCNc1[c]c(Br)ccc1 + [H] | 477.5
amino: NCNc1cccc(Br)c1 | NCNc1[c]c(Br)ccc1 + [H] | 473.7
aminomethyl: NCCNc1cccc(Br)c1 | NCCNc1[c]c(Br)ccc1 + [H] | 476.3

Deprotonation enthalpy:

substituent: molecule | product | deprotonation enthalpy (kJ/mol)
mercapto: Nc1nc(=O)[nH]cc1S | Nc1nc(=O)[n-]cc1S | 1418.9
2-hydroxyethyl: Nc1nc(=O)[nH]cc1CCO | Nc1nc(=O)[n-]cc1CCO | 1430.7
fluoromethyl: Nc1nc(=O)[nH]cc1CF | Nc1nc(=O)[n-]cc1CF | 1419.4
cyano: N#Cc1c[nH]c(=O)nc1N | N#Cc1c[n-]c(=O)nc1N | 1373.8
methoxy: COc1c[nH]c(=O)nc1N | COc1c[n-]c(=O)nc1N | 1446.8
4-aminophenyl: Nc1ccc(-c2c[nH]c(=O)nc2N)cc1 | Nc1ccc(-c2c[n-]c(=O)nc2N)cc1 | 1437.6
4-fluorophenyl: Nc1nc(=O)[nH]cc1-c1ccc(F)cc1 | Nc1nc(=O)[n-]cc1-c1ccc(F)cc1 | 1418.3
bromo: Nc1nc(=O)[nH]cc1Br | Nc1nc(=O)[n-]cc1Br | 1412.9
silyl: Nc1nc(=O)[nH]cc1[SiH3] | Nc1nc(=O)[n-]cc1[SiH3] | 1418.1
difluoromethyl: Nc1nc(=O)[nH]cc1C(F)F | Nc1nc(=O)[n-]cc1C(F)F | 1403.7
4-(trifluoromethyl)phenyl: Nc1nc(=O)[nH]cc1-c1ccc(C(F)(F)F)cc1 | Nc1nc(=O)[n-]cc1-c1ccc(C(F)(F)F)cc1 | 1400.1
vinyl: C=Cc1c[nH]c(=O)nc1N | C=Cc1c[n-]c(=O)nc1N | 1420.7
methyl: Cc1c[nH]c(=O)nc1N | Cc1c[n-]c(=O)nc1N | 1450.9
ethyl: CCc1c[nH]c(=O)nc1N | CCc1c[n-]c(=O)nc1N | 1447.7
2-furyl: Nc1nc(=O)[nH]cc1-c1ccco1 | Nc1nc(=O)[n-]cc1-c1ccco1 | 1419.6
acetoxy: CC(=O)Oc1c[nH]c(=O)nc1N | CC(=O)Oc1c[n-]c(=O)nc1N | 1415.6
2-oxopropyl: CC(=O)Cc1c[nH]c(=O)nc1N | CC(=O)Cc1c[n-]c(=O)nc1N | 1426.8
methoxymethyl: COCc1c[nH]c(=O)nc1N | COCc1c[n-]c(=O)nc1N | 1433.8
isopropyl: CC(C)c1c[nH]c(=O)nc1N | CC(C)c1c[n-]c(=O)nc1N | 1449.3
methylsulfinyl: CS(=O)c1c[nH]c(=O)nc1N | CS(=O)c1c[n-]c(=O)nc1N | 1392.4
acetyl: CC(=O)c1c[nH]c(=O)nc1N | CC(=O)c1c[n-]c(=O)nc1N | 1393.5
dimethylamino: CN(C)c1c[nH]c(=O)nc1N | CN(C)c1c[n-]c(=O)nc1N | 1450.2
isopropenyl: C=C(C)c1c[nH]c(=O)nc1N | C=C(C)c1c[n-]c(=O)nc1N | 1434.9
trifluoromethyl: Nc1nc(=O)[nH]cc1C(F)(F)F | Nc1nc(=O)[n-]cc1C(F)(F)F | 1395.7
4-chlorophenyl: Nc1nc(=O)[nH]cc1-c1ccc(Cl)cc1 | Nc1nc(=O)[n-]cc1-c1ccc(Cl)cc1 | 1412.4
carboxy: Nc1nc(=O)[nH]cc1C(=O)O | Nc1nc(=O)[n-]cc1C(=O)O | 1394.6
4-pyridyl: Nc1nc(=O)[nH]cc1-c1ccncc1 | Nc1nc(=O)[n-]cc1-c1ccncc1 | 1401.3
4-nitrophenyl: Nc1nc(=O)[nH]cc1-c1ccc([N+](=O)[O-])cc1 | Nc1nc(=O)[n-]cc1-c1ccc([N+](=O)[O-])cc1 | 1382.0
dihydroxyboryl: Nc1nc(=O)[nH]cc1B(O)O | Nc1nc(=O)[n-]cc1B(O)O | 1417.4
propargyl: C#CCc1c[nH]c(=O)nc1N | C#CCc1c[n-]c(=O)nc1N | 1435.3
benzyl: Nc1nc(=O)[nH]cc1Cc1ccccc1 | Nc1nc(=O)[n-]cc1Cc1ccccc1 | 1439.5
phenoxy: Nc1nc(=O)[nH]cc1Oc1ccccc1 | Nc1nc(=O)[n-]cc1Oc1ccccc1 | 1424.6
cyclopropyl: Nc1nc(=O)[nH]cc1C1CC1 | Nc1nc(=O)[n-]cc1C1CC1 | 1447.3
4-methylphenyl: Cc1ccc(-c2c[nH]c(=O)nc2N)cc1 | Cc1ccc(-c2c[n-]c(=O)nc2N)cc1 | 1430.2
2-thienyl: Nc1nc(=O)[nH]cc1-c1cccs1 | Nc1nc(=O)[n-]cc1-c1cccs1 | 1417.5
H: Nc1cc[nH]c(=O)n1 | Nc1cc[n-]c(=O)n1 | 1445.8
fluoro: Nc1nc(=O)[nH]cc1F | Nc1nc(=O)[n-]cc1F | 1428.9
cyclobutyl: Nc1nc(=O)[nH]cc1C1CCC1 | Nc1nc(=O)[n-]cc1C1CCC1 | 1449.4
chloro: Nc1nc(=O)[nH]cc1Cl | Nc1nc(=O)[n-]cc1Cl | 1416.1
propynyl: CC#Cc1c[nH]c(=O)nc1N | CC#Cc1c[n-]c(=O)nc1N | 1426.3